Computed enthalpies of isomers (isolated molecules, 298.15 K, ±0.3 kcal/mol)

C15H13F

| isomer | relative enthalpy (kcal/mol) |
| --- | --- |
| CC#C/C=C/C=C/C=C/c1ccc(F)cc1 | 0.0 |
| CC#C/C=C/C=C\C=C\c1ccc(F)cc1 | 1.4 |
| CC#C/C=C/C=C/C=C\c1ccc(F)cc1 | 2.3 |
| CC#C/C=C/C=C\C=C/c1ccc(F)cc1 | 3.9 |

C13H26N2O2SSi

| isomer | relative enthalpy (kcal/mol) |
| --- | --- |
| CN1COCC[C@@H]1NC(=O)[C@H]1CSC[C@H]1[Si](C)(C)C | 0.0 |
| CN1COCC[C@@H]1NC(=O)[C@@H]1CSC[C@@H]1[Si](C)(C)C | 0.7 |
| CN1COCC[C@@H]1NC(=O)[C@H]1CSC[C@@H]1[Si](C)(C)C | 3.4 |
| CN1COCC[C@@H]1NC(=O)[C@@H]1CSC[C@H]1[Si](C)(C)C | 3.5 |